**Conformers (computed, isolated molecules, atoms numbered as in the SMILES, hydrogens last, ±0.1 kcal/mol)**

CS(=O)(=O)/C=C\C=N\c1ccc(Cl)cc1:

{"conformer": "1", "shape": "C1-S2-C5-C6 103°; C5-C6-C7-N8 176°; C7-N8-C9-C10 -150°", "energy_above_the_lowest_kcal_per_mol": 0.00}
{"conformer": "2", "shape": "C1-S2-C5-C6 116°; C5-C6-C7-N8 -175°; C7-N8-C9-C10 148°", "energy_above_the_lowest_kcal_per_mol": 0.26}
{"conformer": "3", "shape": "C1-S2-C5-C6 112°; C5-C6-C7-N8 -175°; C7-N8-C9-C10 -33°", "energy_above_the_lowest_kcal_per_mol": 0.26}
{"conformer": "4", "shape": "C1-S2-C5-C6 87°; C5-C6-C7-N8 -67°; C7-N8-C9-C10 -48°", "energy_above_the_lowest_kcal_per_mol": 3.13}
{"conformer": "5", "shape": "C1-S2-C5-C6 179°; C5-C6-C7-N8 -180°; C7-N8-C9-C10 91°", "energy_above_the_lowest_kcal_per_mol": 3.82}

CS(=O)(=O)/C=C/C=N/c1cccs1:

{"conformer": "1", "shape": "C1-S2-C5-C6 -112°; C5-C6-C7-N8 -180°; C7-N8-C9-C10 179°", "energy_above_the_lowest_kcal_per_mol": 0.00}
{"conformer": "2", "shape": "C1-S2-C5-C6 116°; C5-C6-C7-N8 3°; C7-N8-C9-C10 180°", "energy_above_the_lowest_kcal_per_mol": 1.57}
{"conformer": "3", "shape": "C1-S2-C5-C6 -112°; C5-C6-C7-N8 -180°; C7-N8-C9-C10 25°", "energy_above_the_lowest_kcal_per_mol": 1.88}
{"conformer": "4", "shape": "C1-S2-C5-C6 117°; C5-C6-C7-N8 7°; C7-N8-C9-C10 26°", "energy_above_the_lowest_kcal_per_mol": 3.32}

CS(=O)(=O)/C=C\C=N/c1cccs1:

{"conformer": "1", "shape": "C1-S2-C5-C6 111°; C5-C6-C7-N8 166°; C7-N8-C9-C10 -45°", "energy_above_the_lowest_kcal_per_mol": 0.00}
{"conformer": "2", "shape": "C1-S2-C5-C6 -91°; C5-C6-C7-N8 164°; C7-N8-C9-C10 -45°", "energy_above_the_lowest_kcal_per_mol": 0.29}